Proton affinities (computed, gas phase, 298.15 K, ±2 kJ/mol):

CC(=O)OC1CCOC1=O:

ion formed: atom, proton affinity (kJ/mol)
CC(=O)OC1CCOC1=[OH+]: O, 861
CC(=[OH+])OC1CCOC1=O: O, 821
CC(=O)OC1CC[OH+]C1=O: O, 762
CC(=O)[OH+]C1CCOC1=O: O, 757

CC(=O)OC1COC(=O)C1C(F)(F)F:

CC(=O)OC1COC(=[OH+])C1C(F)(F)F: O, 820
CC(=[OH+])OC1COC(=O)C1C(F)(F)F: O, 780
CC(=O)[OH+]C1COC(=O)C1C(F)(F)F: O, 709

CC(=O)OC1COC(=O)C1OC(F)(F)F:

CC(=O)OC1COC(=[OH+])C1OC(F)(F)F: O, 823
CC(=[OH+])OC1COC(=O)C1OC(F)(F)F: O, 792
CC(=O)[OH+]C1COC(=O)C1OC(F)(F)F: O, 720

CC(C)(C)C1CCOC1=O:

CC(C)(C)C1CCOC1=[OH+]: O, 854

CC(C)C1C(=O)OCC1F:

CC(C)C1C(=[OH+])OCC1F: O, 835

CC(C)C1COC(=O)C1C(F)F:

CC(C)C1COC(=[OH+])C1C(F)F: O, 833
CC(C)C1C[OH+]C(=O)C1C(F)F: O, 747

CC1C(=O)OCC1c1ccc([N+](=O)[O-])cc1:

CC1C(=[OH+])OCC1c1ccc([N+](=O)[O-])cc1: O, 830

CC1CCOC1=O:

CC1CCOC1=[OH+]: O, 845